Bonds broken and formed, calculated (isolated molecules, 298.15 K, bond dissociation enthalpies in kJ/mol, from a machine-learned potential, ±2 kJ/mol):

C=COC(C=CCOC)OC + water (O) -> C=COC(C=CCO)OC + methanol (CO)
Broken: C-O in C=COC(C=CCOC)OC 294.2, O-H in water (O) 496.4
Formed: C-O in C=COC(C=CCO)OC 331.9, O-H in methanol (CO) 438.1
ΔH = 790.6 - 770.0 = 20.6 kJ/mol